Enthalpies of isomers, computed (gas phase, 298.15 K):

C6H9NO4 (±0.009 eV)

isomer	ΔH relative to the lowest isomer listed (eV)
O=C(O)C[C@@H]1NC(=O)[C@H]1CO	0.000
O=C(O)C[C@@H]1NC(=O)[C@@H]1CO	0.019

C6H11NS (±0.008 eV)

isomer	ΔH relative to the lowest isomer listed (eV)
CS[N@@]1C[C@@H]1C1CC1	0.000
CS[N@@]1C[C@H]1C1CC1	0.098

C7H7FS (±0.008 eV)

isomer	ΔH relative to the lowest isomer listed (eV)
F/C=C\Cc1cccs1	0.000
F/C=C/Cc1cccs1	0.014

C8H16N4O5 (±0.03 eV)

isomer	ΔH relative to the lowest isomer listed (eV)
NN[C@@]1(C(=O)O[C@H](O)[N+](=O)[O-])CCC[C@H](N)C1	0.000
CC(C)(C/C=N/O)N(O)[C@@]1([N+](=O)[O-])O[C@H]1CN	3.897

C5H7F3O4 (±0.01 eV)

isomer	ΔH relative to the lowest isomer listed (eV)
O=C(O)[C@@H](O)[C@@H](O)CC(F)(F)F	0.000
O=C(O)[C@@H](O)[C@H](O)CC(F)(F)F	0.000

C7H11NO3 (±0.02 eV)

isomer	ΔH relative to the lowest isomer listed (eV)
NC(=O)[C@@H]1CCC[C@H]1C(=O)O	0.000
O=C(C[C@@H]1CO1)/N=C\CCO	3.167

C6H11N5O2S (±0.03 eV)

isomer	ΔH relative to the lowest isomer listed (eV)
CN(CS(N)(=O)=O)c1ncncc1N	0.000
CSCN(CNC(C)=O)c1nnno1	1.312

C6H5NO2S (±0.02 eV)

isomer	ΔH relative to the lowest isomer listed (eV)
O=C(O)c1ncccc1S	0.000
O=C(O)c1cnccc1S	0.080
O=C(O)c1cncc(S)c1	0.143
CC(=O)c1nc(C=O)cs1	0.812
CC(=O)c1csc(C=O)n1	0.831
O=NOc1ccc(S)cc1	3.232